# Calculated electron affinities of radicals (gas phase, 298.15 K, ±0.5 kcal/mol)

| radical | anion | electron affinity (kcal/mol) |
| --- | --- | --- |
| COC1CCCC([NH])N1 | COC1CCCC([NH-])N1 | 26.3 |
| COC1CCCC(N)[N]1 | COC1CCCC(N)[N-]1 | 31.1 |
| CC[C](O)C(=O)OCCO | CC[C-](O)C(=O)OCCO | 39.4 |
| COC(=O)CPC[O] | COC(=O)CPC[O-] | 52.5 |
| COC(=O)[CH]PCO | COC(=O)[CH-]PCO | 55.8 |
| CCC(O)C(=O)OCC[O] | CCC(O)C(=O)OCC[O-] | 56.8 |
| CSc1ccc2c(C([NH])=O)c[nH]c2c1 | CSc1ccc2c(C([NH-])=O)c[nH]c2c1 | 68.2 |
| CSc1ccc2c(c1)[N]C=C2C(N)=O | CSc1ccc2c(C(N)=O)c[n-]c2c1 | 69.6 |
| CCC([O])C(=O)OCCO | CCC([O-])C(=O)OCCO | 70.3 |
| [NH]C(=O)C1CCCC(C(N)=O)O1 | [NH-]C(=O)C1CCCC(C(N)=O)O1 | 74.9 |